Computed conformers (isolated molecules, atoms numbered as in the SMILES, hydrogens last, ±0.004 eV):

C=C[C@H](OC/C=C/C(=O)OC)c1ccc(Cl)cc1:

conformer: shape | energy above the lowest (eV)
- 1: C1-C2-C3-O4 132°; C2-C3-O4-C5 166°; C3-O4-C5-C6 175°; O4-C5-C6-C7 -2°; C6-C7-C8-O9 0° | 0.000
- 2: C1-C2-C3-O4 -123°; C2-C3-O4-C5 165°; C3-O4-C5-C6 -82°; O4-C5-C6-C7 -5°; C6-C7-C8-O9 1° | 0.021
- 3: C1-C2-C3-O4 132°; C2-C3-O4-C5 165°; C3-O4-C5-C6 173°; O4-C5-C6-C7 -3°; C6-C7-C8-O9 177° | 0.033
- 4: C1-C2-C3-O4 -1°; C2-C3-O4-C5 158°; C3-O4-C5-C6 68°; O4-C5-C6-C7 -126°; C6-C7-C8-O9 -175° | 0.042
- 5: C1-C2-C3-O4 -124°; C2-C3-O4-C5 172°; C3-O4-C5-C6 -179°; O4-C5-C6-C7 0°; C6-C7-C8-O9 -180° | 0.049

C=C[C@H](OC/C=C\C(=O)OC)c1ccc(Cl)cc1:

- 1: C1-C2-C3-O4 -119°; C2-C3-O4-C5 70°; C3-O4-C5-C6 177°; O4-C5-C6-C7 -177°; C6-C7-C8-O9 -1° | 0.000
- 2: C1-C2-C3-O4 -120°; C2-C3-O4-C5 72°; C3-O4-C5-C6 177°; O4-C5-C6-C7 -172°; C6-C7-C8-O9 -5° | 0.002
- 3: C1-C2-C3-O4 -121°; C2-C3-O4-C5 68°; C3-O4-C5-C6 175°; O4-C5-C6-C7 179°; C6-C7-C8-O9 2° | 0.003
- 4: C1-C2-C3-O4 -124°; C2-C3-O4-C5 170°; C3-O4-C5-C6 -179°; O4-C5-C6-C7 -177°; C6-C7-C8-O9 -4° | 0.009
- 5: C1-C2-C3-O4 -1°; C2-C3-O4-C5 158°; C3-O4-C5-C6 -85°; O4-C5-C6-C7 122°; C6-C7-C8-O9 -10° | 0.033

CCO[C@H]1N[C@H](C)OCC[C@H]1C:

- 1: C1-C2-O3-C4 -180°; C2-O3-C4-N5 68° | 0.000
- 2: C1-C2-O3-C4 -178°; C2-O3-C4-N5 69° | 0.033
- 3: C1-C2-O3-C4 86°; C2-O3-C4-N5 72° | 0.038
- 4: C1-C2-O3-C4 87°; C2-O3-C4-N5 73° | 0.072

CCO[C@H]1N[C@H](C)OCC[C@@H]1C:

- 1: C1-C2-O3-C4 -175°; C2-O3-C4-N5 68° | 0.000
- 2: C1-C2-O3-C4 177°; C2-O3-C4-N5 68° | 0.063
- 3: C1-C2-O3-C4 -112°; C2-O3-C4-N5 62° | 0.079
- 4: C1-C2-O3-C4 -175°; C2-O3-C4-N5 -55° | 0.143
- 5: C1-C2-O3-C4 -178°; C2-O3-C4-N5 70° | 0.187